**Calculated reaction enthalpies from bond strengths (gas phase, 298.15 K, bond dissociation enthalpies in kJ/mol, from a machine-learned potential, ±2 kJ/mol)**

Cc1cocc1[N+](=O)[O-] + methane (C) -> nitromethane (C[N+](=O)[O-]) + Cc1ccoc1: ΔH 10 kJ/mol
  broken: N-C in Cc1cocc1[N+](=O)[O-] 326, C-H in methane (C) 438
  formed: N-C in nitromethane (C[N+](=O)[O-]) 253, C-H in Cc1ccoc1 501